Conformers, computed (isolated molecules, atoms numbered as in the SMILES, hydrogens last, machine-learned potential, ±0.004 eV)

COC(=O)[C@@H](CCl)c1ccccc1

conformer: shape | relative energy (eV)
1: C1-O2-C3-O4 -1°; O2-C3-C5-C6 142°; C3-C5-C6-Cl7 -66°; C3-C5-C8-C9 -57° | 0.000
2: C1-O2-C3-O4 -3°; O2-C3-C5-C6 156°; C3-C5-C6-Cl7 -174°; C3-C5-C8-C9 126° | 0.032
3: C1-O2-C3-O4 -1°; O2-C3-C5-C6 -43°; C3-C5-C6-Cl7 -59°; C3-C5-C8-C9 117° | 0.050
4: C1-O2-C3-O4 2°; O2-C3-C5-C6 -42°; C3-C5-C6-Cl7 -171°; C3-C5-C8-C9 -69° | 0.090

CCO[C@@H](C)[Si](C)(C)C(F)(F)C1(C#C[C@H]2CC[C@@H](OC)C2)CC1

1: C1-C2-O3-C4 165°; C2-O3-C4-C5 69°; O3-C4-Si6-C7 -85°; C4-Si6-C9-F10 89°; Si6-C9-C12-C13 -46° | 0.000
2: C1-C2-O3-C4 174°; C2-O3-C4-C5 74°; O3-C4-Si6-C7 60°; C4-Si6-C9-F10 -34°; Si6-C9-C12-C13 -54° | 0.037
3: C1-C2-O3-C4 172°; C2-O3-C4-C5 69°; O3-C4-Si6-C7 -80°; C4-Si6-C9-F10 174°; Si6-C9-C12-C13 56° | 0.075
4: C1-C2-O3-C4 168°; C2-O3-C4-C5 72°; O3-C4-Si6-C7 -170°; C4-Si6-C9-F10 -162°; Si6-C9-C12-C13 71° | 0.093
5: C1-C2-O3-C4 176°; C2-O3-C4-C5 76°; O3-C4-Si6-C7 -63°; C4-Si6-C9-F10 76°; Si6-C9-C12-C13 -54° | 0.097

N#CCC1=C[C@@H]([N+](=O)[O-])C1

1: C2-C3-C4-C5 125°; C5-C6-N7-O8 -128° | 0.000
2: C2-C3-C4-C5 125°; C5-C6-N7-O8 12° | 0.001

FC(F)(F)Oc1ncnc(CN(c2cnon2)C(F)(F)F)n1

1: F1-C2-O5-C6 61°; C2-O5-C6-N7 179°; N9-C10-C11-N12 169°; C10-C11-N12-C13 -68°; C11-N12-C13-C14 173° | 0.000
2: F1-C2-O5-C6 180°; C2-O5-C6-N7 0°; N9-C10-C11-N12 170°; C10-C11-N12-C13 -72°; C11-N12-C13-C14 177° | 0.029
3: F1-C2-O5-C6 -180°; C2-O5-C6-N7 1°; N9-C10-C11-N12 14°; C10-C11-N12-C13 72°; C11-N12-C13-C14 -178° | 0.036

CS[C@@H]1C=CCC[C@H]1C(=O)O

1: C1-S2-C3-C4 56°; C7-C8-C9-O10 84°; C8-C9-O11-H23 177° | 0.000
2: C1-S2-C3-C4 62°; C7-C8-C9-O10 -105°; C8-C9-O11-H23 -179° | 0.025
3: C1-S2-C3-C4 -159°; C7-C8-C9-O10 132°; C8-C9-O11-H23 -178° | 0.026
4: C1-S2-C3-C4 -86°; C7-C8-C9-O10 87°; C8-C9-O11-H23 177° | 0.040
5: C1-S2-C3-C4 -78°; C7-C8-C9-O10 -98°; C8-C9-O11-H23 -178° | 0.080

C=C[C@@H](CC)C[C@H](C)C=C

1: C1-C2-C3-C4 118°; C2-C3-C4-C5 -63°; C2-C3-C6-C7 64°; C3-C6-C7-C8 -175°; C6-C7-C9-C10 -121° | 0.000
2: C1-C2-C3-C4 112°; C2-C3-C4-C5 64°; C2-C3-C6-C7 66°; C3-C6-C7-C8 -174°; C6-C7-C9-C10 -120° | 0.054
3: C1-C2-C3-C4 117°; C2-C3-C4-C5 -173°; C2-C3-C6-C7 62°; C3-C6-C7-C8 -168°; C6-C7-C9-C10 13° | 0.084
4: C1-C2-C3-C4 121°; C2-C3-C4-C5 -60°; C2-C3-C6-C7 180°; C3-C6-C7-C8 -57°; C6-C7-C9-C10 2° | 0.090
5: C1-C2-C3-C4 115°; C2-C3-C4-C5 -69°; C2-C3-C6-C7 143°; C3-C6-C7-C8 -176°; C6-C7-C9-C10 -119° | 0.110